**Reaction enthalpies from bond strengths, computed (gas phase, 298.15 K, bond dissociation enthalpies in kcal/mol, ±0.5 kcal/mol)**

C=C(C)CC(=O)N=[N+]=[N-] + hydrogen, [H][H] → isobutene, C=C(C)C + [N-]=[N+]=NC=O; broken C-C in C=C(C)CC(=O)N=[N+]=[N-] 76.4, H-H in hydrogen, [H][H] 104.1; formed C-H in isobutene, C=C(C)C 89.0, C-H in [N-]=[N+]=NC=O 94.9; ΔH 180.5 - 183.9 = -3.4 kcal/mol